One bond to hydrogen stretched or pressed, calculated positions (Å) and forces (eV/Å, ±0.009). Atoms in the order of the SMILES, hydrogens last

molecule                  bond    relaxed length (Å)  length (Å)  force on H, away from its neighbour (eV/Å)  energy above the relaxed shape (eV)
COc1ccc(COS(C)(=O)=O)cc1  C7–H21  1.086               1.195       -2.686                                      0.163

COc1ccc(COS(C)(=O)=O)cc1

atom x y z Fx Fy Fz
C1 1.629 2.984 2.371 0.010 -0.019 -0.005
O2 1.564 1.580 2.537 -0.025 -0.003 -0.014
C3 0.679 0.908 1.760 0.028 -0.015 0.027
C4 0.628 -0.476 1.960 -0.022 0.020 -0.022
C5 -0.246 -1.248 1.218 0.042 0.005 0.017
C6 -1.079 -0.665 0.258 -0.031 -0.096 0.047
C7 -1.980 -1.514 -0.581 -1.081 -1.751 1.296
O8 -1.248 -2.296 -1.571 -0.060 -0.004 0.101
S9 -0.661 -1.552 -2.838 -0.002 -0.001 -0.030
C10 0.976 -1.156 -2.333 0.017 0.022 0.031
O11 -1.388 -0.340 -3.040 -0.001 -0.003 0.011
O12 -0.584 -2.536 -3.857 -0.003 0.005 0.007
C13 -1.020 0.708 0.068 -0.011 0.013 -0.004
C14 -0.149 1.504 0.814 -0.015 0.004 -0.020
H15 0.670 3.452 2.597 -0.008 0.004 0.002
H16 2.378 3.333 3.073 0.004 0.004 0.009
H17 1.932 3.246 1.356 -0.001 0.004 -0.007
H18 1.275 -0.914 2.705 0.009 -0.010 0.010
H19 -0.279 -2.318 1.378 -0.012 0.008 -0.007
H20 -2.723 -0.914 -1.099 -0.035 -0.072 0.034
H21 -2.523 -2.358 0.068 1.207 1.904 -1.460
H22 0.934 -0.484 -1.479 0.001 -0.014 -0.024
H23 1.452 -0.673 -3.183 -0.007 -0.004 0.001
H24 1.488 -2.080 -2.082 -0.008 0.003 -0.002
H25 -1.645 1.168 -0.686 0.001 -0.002 0.002
H26 -0.127 2.568 0.643 -0.002 -0.001 0.000